One bond to hydrogen stretched or pressed, calculated positions (Å) and forces (kcal/mol/Å, ±0.2). Atoms in the order of the SMILES, hydrogens last

molecule	bond	relaxed length (Å)	length (Å)	force on H, away from its neighbour (kcal/mol/Å)	energy above the relaxed shape (kcal/mol)
CCC(=O)C(=O)SC	C1–H10	1.087	1.304	-92.2	12.2

CCC(=O)C(=O)SC

Positions:
C1 -0.366 1.719 2.474
C2 -0.501 1.309 1.020
C3 0.172 0.001 0.723
O4 0.757 -0.676 1.534
C5 0.088 -0.483 -0.733
O6 -0.486 0.151 -1.587
S7 0.905 -2.016 -0.987
C8 0.558 -2.156 -2.747
H9 -0.874 2.666 2.646
H10 -0.884 0.819 3.263
H11 0.681 1.833 2.748
H12 -0.082 2.052 0.338
H13 -1.546 1.210 0.714
H14 0.981 -1.309 -3.279
H15 -0.514 -2.194 -2.917
H16 1.025 -3.078 -3.082

Forces:
C1 -31.6 -53.9 45.8
C2 -3.2 -3.9 3.7
C3 0.2 -0.9 -0.1
O4 0.4 0.0 -0.3
C5 0.5 -0.4 0.8
O6 -0.5 0.7 -0.7
S7 -0.2 0.3 0.0
C8 0.1 0.1 -0.4
H9 -2.1 -3.1 2.7
H10 36.8 63.7 -55.5
H11 -1.8 -3.6 3.0
H12 0.8 1.2 0.5
H13 0.6 0.2 0.1
H14 -0.2 -0.2 0.2
H15 0.3 0.0 0.1
H16 -0.1 -0.1 0.0